Relaxed molecules, calculated positions (Å). Atoms in no particular order

H1: at (0.429, 1.300, -2.397)
H2: at (-1.848, 0.348, 1.299)
C3: at (1.232, 0.565, -2.434)
C4: at (2.427, -0.242, 2.509)
C5: at (-0.310, -1.037, -0.722)
H6: at (2.615, -2.379, 2.631)
H7: at (3.121, -0.052, 3.316)
H8: at (2.023, 1.834, 2.148)
S9: at (0.579, -1.106, -2.316)
C10: at (-1.533, -0.161, -0.771)
C11: at (2.143, -1.549, 2.124)
C12: at (-2.198, 0.412, 0.280)
S13: at (-2.361, 0.131, -2.253)
H14: at (-4.038, 1.611, 0.566)
C15: at (-3.383, 1.090, -0.115)
H16: at (1.036, -2.807, 0.787)
C17: at (1.249, -1.789, 1.090)
H18: at (1.723, 0.626, -3.402)
C19: at (1.810, 0.816, 1.854)
C20: at (0.911, 0.573, 0.819)
H21: at (1.959, 0.757, -1.649)
H22: at (-4.400, 1.449, -2.032)
H23: at (0.423, 1.401, 0.327)
H24: at (-0.636, -2.076, -0.620)
C25: at (-3.594, 1.018, -1.462)
C26: at (0.621, -0.734, 0.426)

Bonds of each atom but hydrogen, with their lengths:
C3: H1 1.089, S9 1.798, H18 1.087, H21 1.087
C4: H7 1.081, C11 1.392, C19 1.389
C5: S9 1.826, C10 1.505, H24 1.094, C26 1.509
S9: C3 1.798, C5 1.826
C10: C5 1.505, C12 1.369, S13 1.723
C11: C4 1.392, H6 1.081, C17 1.388
C12: H2 1.079, C10 1.369, C15 1.421
S13: C10 1.723, C25 1.713
C15: C12 1.421, H14 1.079, C25 1.365
C17: C11 1.388, H16 1.083, C26 1.396
C19: C4 1.389, H8 1.081, C20 1.392
C20: C19 1.392, H23 1.080, C26 1.395
C25: S13 1.713, C15 1.365, H22 1.077
C26: C5 1.509, C17 1.396, C20 1.395

Aromatic bonds: C4:C11, C4:C19, C10:C12, C10:S13, C11:C17, C12:C15, S13:C25, C15:C25, C17:C26, C19:C20, C20:C26

C5 [C@@H]: H24, C26, C10 clockwise seen from S9

SMILES: CS[C@@H](c1ccccc1)c1cccs1

Atoms in the order of the SMILES: C3, S9, C5, C26, C20, C19, C4, C11, C17, C10, C12, C15, C25, S13


C1: at (-2.154, 1.068, 5.164)
H2: at (-0.083, 0.659, 3.497)
H3: at (0.871, -1.198, -5.309)
C4: at (1.612, -0.450, -5.046)
C5: at (1.642, -0.021, -3.665)
H6: at (-0.502, -0.961, 3.999)
C7: at (-0.812, -0.140, 3.342)
H8: at (-1.590, -1.307, 1.645)
H9: at (0.750, 0.627, 1.257)
H10: at (-3.165, 1.178, 5.542)
H11: at (1.570, 0.672, -1.061)
C12: at (0.006, -0.115, 0.983)
H13: at (-0.759, -1.280, -0.679)
C14: at (2.435, 0.023, -5.992)
C15: at (-0.016, -0.540, -0.399)
C16: at (-2.167, 0.311, 3.861)
H17: at (2.387, 0.720, -3.392)
H18: at (2.380, -0.324, -7.012)
C19: at (-0.835, -0.581, 1.918)
C20: at (0.803, -0.491, -2.719)
H21: at (0.059, -1.231, -2.998)
H22: at (3.182, 0.770, -5.757)
H23: at (-1.526, 0.562, 5.897)
O24: at (-3.194, 0.065, 3.271)
H25: at (-1.720, 2.055, 4.996)
C26: at (0.827, -0.068, -1.341)

Bonds of each atom but hydrogen, with their lengths:
C1: H10 1.085, C16 1.507, H23 1.090, H25 1.091
C4: H3 1.085, C5 1.446, C14 1.340
C5: C4 1.446, H17 1.086, C20 1.349
C7: H2 1.093, H6 1.096, C16 1.519, C19 1.491
C12: H9 1.086, C15 1.446, C19 1.341
C14: C4 1.340, H18 1.079, H22 1.082
C15: C12 1.446, H13 1.085, C26 1.349
C16: C1 1.507, C7 1.519, O24 1.210
C19: C7 1.491, H8 1.082, C12 1.341
C20: C5 1.349, H21 1.086, C26 1.442
O24: C16 1.210
C26: H11 1.085, C15 1.349, C20 1.442

Double bonds: C4=C14, C5=C20, C12=C19, C15=C26, C16=O24

C5=C20 E: C4 and C26 on opposite sides
C26=C15 E: C20 and C12 on opposite sides
C12=C19 E: C15 and C7 on opposite sides

SMILES: C=C/C=C/C=C/C=C/CC(C)=O

Atoms in the order of the SMILES: C14, C4, C5, C20, C26, C15, C12, C19, C7, C16, C1, O24